Geometry and vibrations (computed, isolated molecules, Å, at the energy minimum)

O=C(CO)C[C@H](O)C(F)F, C5H8F2O3

18
C5H8F2O3
H 1.33 0.51 0.03
H 1.25 -2.92 1.48
C 0.43 -0.04 -0.25
H 0.59 -0.43 -1.26
O -1.62 0.90 0.55
H -2.33 2.52 -0.46
F 1.33 -2.80 -0.52
C 1.33 -2.18 0.69
C 0.20 -1.17 0.73
H -0.75 1.48 -2.32
O -1.82 2.85 -1.22
O 0.13 -0.72 2.06
F 2.53 -1.56 0.82
H -0.65 -0.16 2.11
C -0.72 0.93 -0.27
H 0.21 2.54 -1.29
C -0.73 1.98 -1.35
H -0.71 -1.72 0.46

Vibrational wavenumbers, cm⁻¹: 40, 67, 89, 115, 128, 206, 259, 288, 362, 376, 434, 460, 502, 511, 571, 649, 751, 825, 903, 914, 990, 1079, 1102, 1103, 1154, 1162, 1175, 1227, 1264, 1282, 1310, 1359, 1370, 1398, 1431, 1444, 1463, 1482, 1493, 1755, 3011, 3031, 3043, 3052, 3100, 3125, 3737, 3796
Zero-point energy: 86.3 kcal/mol
Entropy at 298.15 K (vibrations below 60 cm^-1 counted as 60): 428.1 J/(mol K)
Rotational constants (GHz): 2.776, 0.614, 0.563

COC(=O)[C@H]1COCC[C@H]1OCCc1nnsn1, C10H15N3O4S

33
C10H15N3O4S
H -0.49 -0.31 -2.71
H 1.52 -1.71 1.43
C -0.54 2.10 1.25
N 0.81 -4.18 1.80
O 0.70 2.80 -2.21
H 0.79 1.58 -3.81
O 0.36 -0.07 -0.21
H -0.82 -1.58 0.57
H -1.42 2.68 -0.58
N 0.93 -4.41 -0.48
H 2.10 -2.00 -0.22
H -2.50 0.74 3.41
C 0.72 1.48 -2.73
C -0.55 2.11 -0.26
H -1.65 0.28 -0.52
C -0.68 0.69 -0.81
H 1.61 0.96 -2.37
C 0.71 2.78 -0.79
N 0.67 -5.64 -0.16
S 0.54 -5.74 1.49
H -0.72 0.83 3.55
C 1.26 -2.14 0.46
H 0.77 3.81 -0.46
H 1.60 2.25 -0.43
C 1.01 -3.60 0.63
H -1.41 1.20 -2.77
C 0.04 -1.44 -0.10
H -1.69 2.32 3.59
O 0.26 2.66 1.95
O -1.57 1.38 1.74
H -0.21 -1.87 -1.08
C -1.62 1.32 3.17
C -0.53 0.72 -2.33

Vibrational wavenumbers, cm⁻¹: 15, 15, 42, 46, 61, 81, 90, 113, 141, 157, 180, 210, 236, 269, 318, 338, 340, 355, 390, 428, 472, 499, 547, 561, 608, 628, 691, 719, 774, 789, 802, 830, 839, 872, 889, 910, 936, 984, 1007, 1014, 1031, 1051, 1063, 1070, 1093, 1139, 1149, 1154, 1166, 1185, 1201, 1215, 1228, 1246, 1250, 1263, 1300, 1312, 1319, 1341, 1347, 1355, 1360, 1384, 1385, 1410, 1427, 1448, 1473, 1479, 1483, 1496, 1501, 1509, 1512, 1514, 1532, 1797, 2993, 3011, 3032, 3036, 3039, 3048, 3056, 3066, 3078, 3094, 3116, 3138, 3142, 3148, 3179
Zero-point energy: 165.2 kcal/mol
Entropy at 298.15 K (vibrations below 60 cm^-1 counted as 60): 572.6 J/(mol K)
Rotational constants (GHz): 0.632, 0.177, 0.147